Enthalpies of homolysis (computed, gas phase, 298.15 K, from a machine-learned potential, ±0.02 eV)

NCc1csc(C2CC2)n1

| bond | radicals formed | enthalpy of homolysis (eV) |
| --- | --- | --- |
| C-N | amino radical, [NH2] + [CH2]c1csc(C2CC2)n1 | 3.217 |
| C-C | [CH2]N + [c]1csc(C2CC2)n1 | 4.294 |
| C-C | NCc1cs[c]n1 + [CH]1CC1 | 4.969 |
| N-H | [NH]Cc1csc(C2CC2)n1 + hydrogen atom, [H] | 4.359 |
| C-H | N[CH]c1csc(C2CC2)n1 + hydrogen atom, [H] | 3.482 |
| C-H | NCc1[c]sc(C2CC2)n1 + hydrogen atom, [H] | 5.139 |
| C-H | NCc1csc([C]2CC2)n1 + hydrogen atom, [H] | 4.276 |
| C-H | NCc1csc(C2[CH]C2)n1 + hydrogen atom, [H] | 4.724 |

CSSCC(N)=O

| bond | radicals formed | enthalpy of homolysis (eV) |
| --- | --- | --- |
| C-S | methyl radical, [CH3] + NC(=O)CS[S] | 2.587 |
| S-S | C[S] + NC(=O)C[S] | 2.794 |
| C-S | CS[S] + [CH2]C(N)=O | 2.411 |
| C-C | [CH2]SSC + N[C]=O | 3.538 |
| C-N | CSSC[C]=O + amino radical, [NH2] | 4.305 |
| C-H | [CH2]SSCC(N)=O + hydrogen atom, [H] | 4.152 |
| C-H | CSS[CH]C(N)=O + hydrogen atom, [H] | 3.930 |
| N-H | CSSCC([NH])=O + hydrogen atom, [H] | 4.902 |

C=CC=C(C(=O)S)c1ccc(F)cc1

| bond | radicals formed | enthalpy of homolysis (eV) |
| --- | --- | --- |
| C-C | vinyl radical, [CH]=C + [CH]=C(C(=O)S)c1ccc(F)cc1 | 5.096 |
| C-C | C=CC=[C]c1ccc(F)cc1 + O=[C]S | 3.746 |
| C-S | C=CC=C([C]=O)c1ccc(F)cc1 + sulfanyl radical, [SH] | 3.183 |
| C-C | C=CC=[C]C(=O)S + Fc1cc[c]cc1 | 5.074 |
| C-F | C=CC=C(C(=O)S)c1cc[c]cc1 + fluorine atom, [F] | 5.487 |
| C-H | [CH]=CC=C(C(=O)S)c1ccc(F)cc1 + hydrogen atom, [H] | 4.859 |
| C-H | C=[C]C=C(C(=O)S)c1ccc(F)cc1 + hydrogen atom, [H] | 4.172 |
| C-H | C=C[C]=C(C(=O)S)c1ccc(F)cc1 + hydrogen atom, [H] | 4.419 |
| S-H | C=CC=C(C(=O)[S])c1ccc(F)cc1 + hydrogen atom, [H] | 3.790 |
| C-H | C=CC=C(C(=O)S)c1[c]cc(F)cc1 + hydrogen atom, [H] | 4.931 |
| C-H | C=CC=C(C(=O)S)c1c[c]c(F)cc1 + hydrogen atom, [H] | 4.999 |

CC(C)(C)c1cscc1O

| bond | radicals formed | enthalpy of homolysis (eV) |
| --- | --- | --- |
| C-C | methyl radical, [CH3] + C[C](C)c1cscc1O | 3.768 |
| C-C | tert-butyl radical, C[C](C)C + Oc1[c]csc1 | 4.467 |
| C-O | CC(C)(C)c1[c]csc1 + hydroxyl radical, [OH] | 4.773 |
| C-H | [CH2]C(C)(C)c1cscc1O + hydrogen atom, [H] | 4.441 |
| C-H | CC(C)(C)c1[c]scc1O + hydrogen atom, [H] | 5.071 |
| C-H | CC(C)(C)c1cs[c]c1O + hydrogen atom, [H] | 5.131 |
| O-H | CC(C)(C)c1cscc1[O] + hydrogen atom, [H] | 3.492 |

NCOc1cccc(C=O)c1

| bond | radicals formed | enthalpy of homolysis (eV) |
| --- | --- | --- |
| C-N | amino radical, [NH2] + [CH2]Oc1cccc(C=O)c1 | 3.892 |
| C-O | [CH2]N + [O]c1cccc(C=O)c1 | 2.904 |
| C-O | NC[O] + O=Cc1c[c]ccc1 | 4.427 |
| C-C | NCOc1c[c]ccc1 + formyl radical, [CH]=O | 4.312 |
| N-H | [NH]COc1cccc(C=O)c1 + hydrogen atom, [H] | 4.476 |
| C-H | N[CH]Oc1cccc(C=O)c1 + hydrogen atom, [H] | 4.145 |
| C-H | NCOc1[c]ccc(C=O)c1 + hydrogen atom, [H] | 4.881 |
| C-H | NCOc1c[c]cc(C=O)c1 + hydrogen atom, [H] | 4.892 |
| C-H | NCOc1cc[c]c(C=O)c1 + hydrogen atom, [H] | 4.963 |
| C-H | NCOc1cccc([C]=O)c1 + hydrogen atom, [H] | 3.951 |
| C-H | NCOc1[c]c(C=O)ccc1 + hydrogen atom, [H] | 4.930 |

CC(=O)Nc1cc(C(F)(F)F)no1

| bond | radicals formed | enthalpy of homolysis (eV) |
| --- | --- | --- |
| C-C | methyl radical, [CH3] + O=[C]Nc1cc(C(F)(F)F)no1 | 3.952 |
| C-N | acetyl radical, C[C]=O + [NH]c1cc(C(F)(F)F)no1 | 3.472 |
| C-N | CC([NH])=O + FC(F)(F)c1c[c]on1 | 5.174 |
| C-C | CC(=O)Nc1c[c]no1 + F[C](F)F | 4.772 |
| C-F | CC(=O)Nc1cc([C](F)F)no1 + fluorine atom, [F] | 5.220 |
| C-H | [CH2]C(=O)Nc1cc(C(F)(F)F)no1 + hydrogen atom, [H] | 4.251 |
| N-H | CC(=O)[N]c1cc(C(F)(F)F)no1 + hydrogen atom, [H] | 4.169 |
| C-H | CC(=O)Nc1[c]c(C(F)(F)F)no1 + hydrogen atom, [H] | 5.372 |

CP(C)NC(=O)O

| bond | radicals formed | enthalpy of homolysis (eV) |
| --- | --- | --- |
| C-P | methyl radical, [CH3] + C[P]NC(=O)O | 3.265 |
| N-P | C[P]C + [NH]C(=O)O | 3.960 |
| C-N | CP(C)[NH] + O=[C]O | 3.981 |
| C-O | CP(C)N[C]=O + hydroxyl radical, [OH] | 4.690 |
| C-H | [CH2]P(C)NC(=O)O + hydrogen atom, [H] | 4.306 |
| N-H | CP(C)[N]C(=O)O + hydrogen atom, [H] | 4.115 |
| O-H | CP(C)NC([O])=O + hydrogen atom, [H] | 4.766 |

C=Cc1ccc(Cc2ccccc2)cn1

| bond | radicals formed | enthalpy of homolysis (eV) |
| --- | --- | --- |
| C-C | vinyl radical, [CH]=C + [c]1ccc(Cc2ccccc2)cn1 | 4.883 |
| C-C | C=Cc1cc[c]cn1 + benzyl radical, [CH2]c1ccccc1 | 3.981 |
| C-C | [CH2]c1ccc(C=C)nc1 + phenyl radical, [c]1ccccc1 | 3.874 |
| C-H | [CH]=Cc1ccc(Cc2ccccc2)cn1 + hydrogen atom, [H] | 4.824 |
| C-H | C=[C]c1ccc(Cc2ccccc2)cn1 + hydrogen atom, [H] | 4.599 |
| C-H | C=Cc1[c]cc(Cc2ccccc2)cn1 + hydrogen atom, [H] | 4.887 |
| C-H | C=Cc1c[c]c(Cc2ccccc2)cn1 + hydrogen atom, [H] | 4.871 |
| C-H | C=Cc1ccc([CH]c2ccccc2)cn1 + hydrogen atom, [H] | 3.578 |
| C-H | C=Cc1ccc(Cc2[c]cccc2)cn1 + hydrogen atom, [H] | 4.881 |
| C-H | C=Cc1ccc(Cc2c[c]ccc2)cn1 + hydrogen atom, [H] | 4.881 |
| C-H | C=Cc1ccc(Cc2cc[c]cc2)cn1 + hydrogen atom, [H] | 4.897 |
| C-H | C=Cc1ccc(Cc2ccccc2)[c]n1 + hydrogen atom, [H] | 4.624 |